# Bonds broken and formed, calculated (isolated molecules, 298.15 K, bond dissociation enthalpies in kcal/mol, ±0.5 kcal/mol)

CC(=O)Oc1ccc(C2CO2)s1 + hydrogen fluoride, F -> fluorooxirane, FC1CO1 + 2-acetoxythiophene, CC(=O)Oc1cccs1
Broken: C-C in CC(=O)Oc1ccc(C2CO2)s1 113.2, F-H in hydrogen fluoride, F 136.3
Formed: C-F in fluorooxirane, FC1CO1 122.3, C-H in 2-acetoxythiophene, CC(=O)Oc1cccs1 117.5
ΔH = 249.5 - 239.8 = 9.7 kcal/mol

2-acetoxythiophene, CC(=O)Oc1cccs1 + hydrogen sulfide, S -> CC(=O)OS + thiophene, c1ccsc1
Broken: O-C in 2-acetoxythiophene, CC(=O)Oc1cccs1 99.6, S-H in hydrogen sulfide, S 90.9
Formed: O-S in CC(=O)OS 61.0, C-H in thiophene, c1ccsc1 117.9
ΔH = 190.5 - 178.9 = 11.6 kcal/mol

CC(=O)c1ccc(-c2cccs2)s1 + chlorine, ClCl -> hydrogen chloride, Cl + O=C(CCl)c1ccc(-c2cccs2)s1
Broken: H-C in CC(=O)c1ccc(-c2cccs2)s1 96.7, Cl-Cl in chlorine, ClCl 57.8
Formed: H-Cl in hydrogen chloride, Cl 103.0, C-Cl in O=C(CCl)c1ccc(-c2cccs2)s1 75.5
ΔH = 154.5 - 178.5 = -24.0 kcal/mol

CC(=O)c1ccc(O)s1 + hydrogen chloride, Cl -> Oc1ccc(Cl)s1 + acetaldehyde, CC=O
Broken: C-C in CC(=O)c1ccc(O)s1 105.8, Cl-H in hydrogen chloride, Cl 103.0
Formed: C-Cl in Oc1ccc(Cl)s1 97.9, C-H in acetaldehyde, CC=O 89.1
ΔH = 208.8 - 187.0 = 21.8 kcal/mol